**Computed bond dissociation enthalpies (isolated molecules, 298.15 K, some bonds left out, from a machine-learned potential, ±0.7 kcal/mol)**

NN(CNc1nc2c([nH]1)NCC2(NO)C(F)F)c1ccccc1

| bond | radicals formed | bond dissociation enthalpy (kcal/mol) |
| --- | --- | --- |
| C-F | NN(CNc1nc2c([nH]1)NCC2([CH]F)NO)c1ccccc1 + fluorine atom ([F]) | 120.9 |
| C-H | NN(CNc1nc2c([nH]1)NCC2(NO)C(F)F)c1cc[c]cc1 + hydrogen atom ([H]) | 113.3 |
| C-H | NN(CNc1nc2c([nH]1)NCC2(NO)C(F)F)c1c[c]ccc1 + hydrogen atom ([H]) | 112.2 |
| C-H | NN(CNc1nc2c([nH]1)NCC2(NO)C(F)F)c1[c]cccc1 + hydrogen atom ([H]) | 111.6 |
| C-N | [NH]CN(N)c1ccccc1 + ONC1(C(F)F)CNc2[nH][c]nc21 | 110.2 |
| C-H | NN(CNc1nc2c([nH]1)NCC2(NO)[C](F)F)c1ccccc1 + hydrogen atom ([H]) | 103.3 |
| C-H | NN(CNc1nc2c([nH]1)N[CH]C2(NO)C(F)F)c1ccccc1 + hydrogen atom ([H]) | 94.3 |
| C-H | NN([CH]Nc1nc2c([nH]1)NCC2(NO)C(F)F)c1ccccc1 + hydrogen atom ([H]) | 93.9 |
| C-N | N[N]CNc1nc2c([nH]1)NCC2(NO)C(F)F + phenyl radical ([c]1ccccc1) | 84.1 |
| N-H | NN(CNc1nc2c([nH]1)NCC2([N]O)C(F)F)c1ccccc1 + hydrogen atom ([H]) | 83.5 |
| C-C | NN(CNc1nc2c([nH]1)NC[C]2NO)c1ccccc1 + F[CH]F | 82.2 |
| N-H | [NH]N(CNc1nc2c([nH]1)NCC2(NO)C(F)F)c1ccccc1 + hydrogen atom ([H]) | 80.4 |
| N-H | NN(C[N]c1nc2c([nH]1)NCC2(NO)C(F)F)c1ccccc1 + hydrogen atom ([H]) | 78.5 |
| O-H | NN(CNc1nc2c([nH]1)NCC2(N[O])C(F)F)c1ccccc1 + hydrogen atom ([H]) | 76.6 |
| N-H | NN(CNc1nc2c([nH]1)[N]CC2(NO)C(F)F)c1ccccc1 + hydrogen atom ([H]) | 72.3 |
| N-H | NN(CNC1=NC2=C([N]1)NCC2(NO)C(F)F)c1ccccc1 + hydrogen atom ([H]) | 67.2 |
| N-O | [NH]C1(C(F)F)CNc2[nH]c(NCN(N)c3ccccc3)nc21 + hydroxyl radical ([OH]) | 63.3 |
| C-N | N[N]c1ccccc1 + [CH2]Nc1nc2c([nH]1)NCC2(NO)C(F)F | 57.6 |
| C-N | [CH2]N(N)c1ccccc1 + [NH]c1nc2c([nH]1)NCC2(NO)C(F)F | 56.4 |
| C-N | NN(CNc1nc2c([nH]1)NC[C]2C(F)F)c1ccccc1 + [NH]O | 55.5 |
| N-N | amino radical ([NH2]) + ONC1(C(F)F)CNc2[nH]c(NC[N]c3ccccc3)nc21 | 55.3 |

NN(CSc1cc(Cl)ncn1)C(=CF)c1cncnn1

| bond | radicals formed | bond dissociation enthalpy (kcal/mol) |
| --- | --- | --- |
| C-F | [CH]=C(c1cncnn1)N(N)CSc1cc(Cl)ncn1 + fluorine atom ([F]) | 122.0 |
| C-H | NN(CSc1[c]c(Cl)ncn1)C(=CF)c1cncnn1 + hydrogen atom ([H]) | 116.2 |
| C-H | NN(CSc1cc(Cl)ncn1)C(=[C]F)c1cncnn1 + hydrogen atom ([H]) | 114.9 |
| C-H | NN(CSc1cc(Cl)ncn1)C(=CF)c1cn[c]nn1 + hydrogen atom ([H]) | 110.9 |
| C-H | NN(CSc1cc(Cl)n[c]n1)C(=CF)c1cncnn1 + hydrogen atom ([H]) | 108.9 |
| C-C | NN([C]=CF)CSc1cc(Cl)ncn1 + [c]1cncnn1 | 108.8 |
| C-H | NN(CSc1cc(Cl)ncn1)C(=CF)c1[c]ncnn1 + hydrogen atom ([H]) | 105.8 |
| C-Cl | NN(CSc1c[c]ncn1)C(=CF)c1cncnn1 + chlorine atom ([Cl]) | 92.9 |
| C-H | NN([CH]Sc1cc(Cl)ncn1)C(=CF)c1cncnn1 + hydrogen atom ([H]) | 91.7 |
| C-S | NN(C[S])C(=CF)c1cncnn1 + Clc1c[c]ncn1 | 87.0 |
| N-H | [NH]N(CSc1cc(Cl)ncn1)C(=CF)c1cncnn1 + hydrogen atom ([H]) | 82.9 |
| C-N | N[N]CSc1cc(Cl)ncn1 + FC=[C]c1cncnn1 | 75.8 |
| C-S | [CH2]N(N)C(=CF)c1cncnn1 + [S]c1cc(Cl)ncn1 | 73.4 |
| N-N | amino radical ([NH2]) + FC=C([N]CSc1cc(Cl)ncn1)c1cncnn1 | 53.1 |
| C-N | N[N]C(=CF)c1cncnn1 + [CH2]Sc1cc(Cl)ncn1 | 52.4 |

NN(Cc1nccnn1)C(=O)NC1CCOc2nncnc21

| bond | radicals formed | bond dissociation enthalpy (kcal/mol) |
| --- | --- | --- |
| C-H | NN(Cc1nccnn1)C(=O)NC1CCOc2nn[c]nc21 + hydrogen atom ([H]) | 111.8 |
| C-H | NN(Cc1nc[c]nn1)C(=O)NC1CCOc2nncnc21 + hydrogen atom ([H]) | 109.7 |
| C-H | NN(Cc1n[c]cnn1)C(=O)NC1CCOc2nncnc21 + hydrogen atom ([H]) | 105.5 |
| N-H | NN(Cc1nccnn1)C(=O)[N]C1CCOc2nncnc21 + hydrogen atom ([H]) | 105.0 |
| C-H | NN(Cc1nccnn1)C(=O)NC1[CH]COc2nncnc21 + hydrogen atom ([H]) | 102.8 |
| C-N | NN([C]=O)Cc1nccnn1 + [NH]C1CCOc2nncnc21 | 98.5 |
| C-C | [CH2]N(N)C(=O)NC1CCOc2nncnc21 + [c]1nccnn1 | 98.5 |
| C-H | NN(Cc1nccnn1)C(=O)NC1C[CH]Oc2nncnc21 + hydrogen atom ([H]) | 96.2 |
| N-H | [NH]N(Cc1nccnn1)C(=O)NC1CCOc2nncnc21 + hydrogen atom ([H]) | 85.5 |
| C-N | [NH]C(=O)N(N)Cc1nccnn1 + [CH]1CCOc2nncnc21 | 83.4 |
| C-H | NN([CH]c1nccnn1)C(=O)NC1CCOc2nncnc21 + hydrogen atom ([H]) | 82.6 |
| C-N | N[N]Cc1nccnn1 + O=[C]NC1CCOc2nncnc21 | 78.8 |
| C-H | NN(Cc1nccnn1)C(=O)N[C]1CCOc2nncnc21 + hydrogen atom ([H]) | 75.9 |
| N-N | amino radical ([NH2]) + O=C([N]Cc1nccnn1)NC1CCOc2nncnc21 | 72.9 |
| C-N | N[N]C(=O)NC1CCOc2nncnc21 + [CH2]c1nccnn1 | 56.5 |

NN(c1ccc2nncc(B(O)O)c2c1)C(F)F

| bond | radicals formed | bond dissociation enthalpy (kcal/mol) |
| --- | --- | --- |
| B-O | NN(c1ccc2nncc([B]O)c2c1)C(F)F + hydroxyl radical ([OH]) | 148.3 |
| C-F | NN([CH]F)c1ccc2nncc(B(O)O)c2c1 + fluorine atom ([F]) | 119.3 |
| C-B | NN(c1ccc2nnc[c]c2c1)C(F)F + O[B]O | 115.8 |
| C-H | NN(c1c[c]c2nncc(B(O)O)c2c1)C(F)F + hydrogen atom ([H]) | 115.2 |
| C-H | NN(c1[c]cc2nncc(B(O)O)c2c1)C(F)F + hydrogen atom ([H]) | 114.2 |
| O-H | NN(c1ccc2nncc(B([O])O)c2c1)C(F)F + hydrogen atom ([H]) | 114.0 |
| C-H | NN(c1[c]c2c(B(O)O)cnnc2cc1)C(F)F + hydrogen atom ([H]) | 111.7 |
| C-H | NN(c1ccc2nn[c]c(B(O)O)c2c1)C(F)F + hydrogen atom ([H]) | 107.2 |
| C-H | NN([C](F)F)c1ccc2nncc(B(O)O)c2c1 + hydrogen atom ([H]) | 103.6 |
| N-H | [NH]N(c1ccc2nncc(B(O)O)c2c1)C(F)F + hydrogen atom ([H]) | 85.0 |
| C-N | N[N]C(F)F + OB(O)c1cnnc2cc[c]cc12 | 83.1 |
| C-N | N[N]c1ccc2nncc(B(O)O)c2c1 + F[CH]F | 70.5 |
| N-N | amino radical ([NH2]) + OB(O)c1cnnc2ccc([N]C(F)F)cc12 | 57.8 |

NNC(=NO)C1CC(C#CC(=O)O)(Sc2cncnc2)CCO1

| bond | radicals formed | bond dissociation enthalpy (kcal/mol) |
| --- | --- | --- |
| C-C | [C]#CC1(Sc2cncnc2)CCOC(C(=NO)NN)C1 + O=[C]O | 121.6 |
| C-C | NNC(=NO)C1C[C](Sc2cncnc2)CCO1 + [C]#CC(=O)O | 119.2 |
| O-H | NNC(=NO)C1CC(C#CC([O])=O)(Sc2cncnc2)CCO1 + hydrogen atom ([H]) | 109.5 |
| C-H | NNC(=NO)C1CC(C#CC(=O)O)(Sc2cn[c]nc2)CCO1 + hydrogen atom ([H]) | 109.1 |
| C-H | NNC(=NO)C1CC(C#CC(=O)O)(Sc2[c]ncnc2)CCO1 + hydrogen atom ([H]) | 107.5 |
| C-O | NNC(=NO)C1CC(C#C[C]=O)(Sc2cncnc2)CCO1 + hydroxyl radical ([OH]) | 105.7 |
| C-H | NNC(=NO)C1CC(C#CC(=O)O)(Sc2cncnc2)[CH]CO1 + hydrogen atom ([H]) | 102.4 |
| C-H | NNC(=NO)C1[CH]C(C#CC(=O)O)(Sc2cncnc2)CCO1 + hydrogen atom ([H]) | 100.8 |
| C-C | NN[C]=NO + O=C(O)C#CC1(Sc2cncnc2)C[CH]OCC1 | 98.0 |
| C-H | NNC(=NO)C1CC(C#CC(=O)O)(Sc2cncnc2)C[CH]O1 + hydrogen atom ([H]) | 97.5 |
| C-S | NNC(=NO)C1CC([S])(C#CC(=O)O)CCO1 + [c]1cncnc1 | 91.0 |
| C-H | NNC(=NO)[C]1CC(C#CC(=O)O)(Sc2cncnc2)CCO1 + hydrogen atom ([H]) | 88.5 |
| O-H | NNC(=N[O])C1CC(C#CC(=O)O)(Sc2cncnc2)CCO1 + hydrogen atom ([H]) | 87.3 |
| C-N | [NH]N + O=C(O)C#CC1(Sc2cncnc2)CCOC([C]=NO)C1 | 84.3 |
| N-H | [NH]NC(=NO)C1CC(C#CC(=O)O)(Sc2cncnc2)CCO1 + hydrogen atom ([H]) | 82.2 |
| N-H | N[N]C(=NO)C1CC(C#CC(=O)O)(Sc2cncnc2)CCO1 + hydrogen atom ([H]) | 78.8 |
| N-O | [N]=C(NN)C1CC(C#CC(=O)O)(Sc2cncnc2)CCO1 + hydroxyl radical ([OH]) | 64.0 |
| C-S | NNC(=NO)C1C[C](C#CC(=O)O)CCO1 + [S]c1cncnc1 | 54.7 |
| N-N | amino radical ([NH2]) + [NH]C(=NO)C1CC(C#CC(=O)O)(Sc2cncnc2)CCO1 | 51.3 |

NNC(Cc1nncs1)C1CCCNC1

| bond | radicals formed | bond dissociation enthalpy (kcal/mol) |
| --- | --- | --- |
| C-H | NNC(Cc1nn[c]s1)C1CCCNC1 + hydrogen atom ([H]) | 112.0 |
| C-C | [CH2]C(NN)C1CCCNC1 + [c]1nncs1 | 108.2 |
| C-H | NNC(Cc1nncs1)C1C[CH]CNC1 + hydrogen atom ([H]) | 99.6 |
| C-H | NNC(Cc1nncs1)C1[CH]CCNC1 + hydrogen atom ([H]) | 98.2 |
| C-H | NNC(Cc1nncs1)[C]1CCCNC1 + hydrogen atom ([H]) | 96.5 |
| N-H | NNC(Cc1nncs1)C1CCC[N]C1 + hydrogen atom ([H]) | 94.7 |
| C-H | NNC(Cc1nncs1)C1CC[CH]NC1 + hydrogen atom ([H]) | 91.3 |
| C-H | NN[C](Cc1nncs1)C1CCCNC1 + hydrogen atom ([H]) | 91.0 |
| C-H | NNC(Cc1nncs1)C1[CH]NCCC1 + hydrogen atom ([H]) | 89.9 |
| C-H | NNC([CH]c1nncs1)C1CCCNC1 + hydrogen atom ([H]) | 88.4 |
| C-C | NN[CH]Cc1nncs1 + [CH]1CCCNC1 | 82.7 |
| N-H | [NH]NC(Cc1nncs1)C1CCCNC1 + hydrogen atom ([H]) | 79.4 |
| N-H | N[N]C(Cc1nncs1)C1CCCNC1 + hydrogen atom ([H]) | 79.3 |
| C-C | NN[CH]C1CCCNC1 + [CH2]c1nncs1 | 72.9 |
| C-N | [NH]N + [CH](Cc1nncs1)C1CCCNC1 | 66.3 |
| N-N | amino radical ([NH2]) + [NH]C(Cc1nncs1)C1CCCNC1 | 64.3 |

NNC(O)n1ccnc1

| bond | radicals formed | bond dissociation enthalpy (kcal/mol) |
| --- | --- | --- |
| C-H | NNC(O)n1[c]cnc1 + hydrogen atom ([H]) | 118.7 |
| C-H | NNC(O)n1c[c]nc1 + hydrogen atom ([H]) | 117.0 |
| C-H | NNC(O)n1[c]ncc1 + hydrogen atom ([H]) | 115.5 |
| C-O | NN[CH]n1ccnc1 + hydroxyl radical ([OH]) | 94.4 |
| C-H | NN[C](O)n1ccnc1 + hydrogen atom ([H]) | 93.6 |
| N-H | [NH]NC(O)n1ccnc1 + hydrogen atom ([H]) | 83.8 |
| N-H | N[N]C(O)n1ccnc1 + hydrogen atom ([H]) | 80.8 |
| C-N | NN[CH]O + C1=CN=C[N]1 | 79.5 |
| C-N | [NH]N + O[CH]n1ccnc1 | 69.5 |
| N-N | amino radical ([NH2]) + [NH]C(O)n1ccnc1 | 69.1 |